Vibrations, calculated (isolated molecules, harmonic)

**C/N=C(\COC(F)(F)F)Oc1ccccc1, C10H10F3NO2**

Vibrational wavenumbers, cm⁻¹: 19, 24, 30, 49, 87, 93, 121, 198, 239, 245, 254, 321, 341, 416, 418, 444, 468, 495, 551, 579, 623, 625, 645, 670, 700, 715, 791, 830, 841, 860, 873, 924, 981, 1002, 1014, 1023, 1044, 1090, 1093, 1122, 1134, 1165, 1172, 1181, 1199, 1230, 1240, 1259, 1316, 1321, 1346, 1353, 1418, 1454, 1490, 1491, 1508, 1523, 1529, 1645, 1648, 1759, 3028, 3101, 3103, 3123, 3162, 3186, 3194, 3205, 3211, 3215
Zero-point energy: 507.0 kJ/mol
Entropy at 298.15 K (vibrations below 60 cm^-1 counted as 60): 512.6 J/(mol K)
Rotational constants (GHz): 1.091, 0.280, 0.263

**C/N=C(/COC)CC(=O)OC, C7H13NO3**

Vibrational wavenumbers, cm⁻¹: 18, 56, 68, 82, 115, 145, 153, 168, 186, 228, 270, 300, 324, 406, 421, 443, 537, 569, 652, 735, 868, 908, 945, 952, 993, 1046, 1073, 1101, 1125, 1164, 1185, 1186, 1194, 1218, 1229, 1244, 1292, 1310, 1375, 1386, 1428, 1464, 1479, 1481, 1496, 1497, 1500, 1503, 1508, 1518, 1524, 1726, 1790, 3014, 3018, 3034, 3064, 3066, 3087, 3092, 3093, 3128, 3137, 3144, 3149, 3182
Zero-point energy: 531.1 kJ/mol
Entropy at 298.15 K (vibrations below 60 cm^-1 counted as 60): 476.1 J/(mol K)
Rotational constants (GHz): 1.334, 0.869, 0.647

**C/N=C(/COC)C[S@@](C)=O, C6H13NO2S**

Vibrational wavenumbers, cm⁻¹: 39, 44, 72, 82, 105, 136, 165, 213, 219, 260, 286, 307, 355, 376, 414, 465, 520, 621, 698, 729, 818, 904, 944, 954, 963, 996, 1063, 1098, 1112, 1134, 1148, 1172, 1187, 1219, 1240, 1291, 1312, 1333, 1385, 1434, 1442, 1456, 1474, 1478, 1493, 1500, 1501, 1515, 1525, 1720, 3003, 3020, 3035, 3042, 3054, 3063, 3095, 3103, 3128, 3144, 3145, 3149, 3158
Zero-point energy: 502.7 kJ/mol
Entropy at 298.15 K (vibrations below 60 cm^-1 counted as 60): 471.9 J/(mol K)
Rotational constants (GHz): 1.552, 0.754, 0.586